**Heats of reaction (calculated, isolated molecules, 298.15 K, ±2 kJ/mol)**

reaction: type | heat of reaction (kJ/mol) | ΔG (kJ/mol)
CN=CO + [H][H] -> CNCO: hydrogenation of the C=N bond | -50.5 | -15.5
CN=CO + ClCl -> OC=NCCl + Cl: chlorination of a saturated carbon | -118.0 | -117.0
C#CCC(Cl)Cl + [H][H] -> C=CCC(Cl)Cl: hydrogenation of the C#C bond to C=C | -174.7 | -137.9
C#CCC(Cl)Cl -> C#CC=CCl + Cl: loss of hydrogen chloride | 42.9 | -1.3
Oc1cnc(F)o1 + ClCl -> Oc1oc(F)nc1Cl + Cl: chlorination of the aromatic ring | -107.0 | -104.7
Oc1cnc(F)o1 + O[N+](=O)[O-] -> O=[N+]([O-])c1nc(F)oc1O + O: nitration of the aromatic ring with nitric acid | -126.3 | -117.0
C=C=CC(=O)O + [H][H] -> CC=CC(=O)O: hydrogenation of the C=C bond | -179.5 | -143.1
C=C=CC(=O)O + CN -> C=C=CC(=O)NC + O: condensation of the acid with methylamine | -32.0 | -31.1
CCC=CC1CCC1 + ClCl -> CC(Cl)C=CC1CCC1 + Cl: chlorination of a saturated carbon | -131.1 | -128.1
CCC=CC1CCC1 + Br -> CCCC(Br)C1CCC1: addition of hydrogen bromide to the C=C bond | -78.2 | -32.6
COc1cc(F)cs1 + ClCl -> COc1scc(F)c1Cl + Cl: chlorination of the aromatic ring | -101.9 | -101.5
COc1cc(F)cs1 + ClCl -> Fc1csc(OCCl)c1 + Cl: chlorination of a saturated carbon | -121.0 | -118.2
CC(C)C1C=CC1 + [H][H] -> CC(C)C1CCC1: hydrogenation of the C=C bond | -137.1 | -100.3
CC(C)C1C=CC1 + C -> CC1C=CC1 + CCC: exchange of groups with methane | 20.6 | 13.0
CC#CC(C)O -> CC#CC(C)=O + [H][H]: loss of hydrogen from the alcohol | 58.5 | 20.9
CC#CC(C)O + ClCl -> CC#CC(O)CCl + Cl: chlorination of a saturated carbon | -116.6 | -113.9